**Reaction enthalpies from bond strengths (calculated, isolated molecules, 298.15 K, bond dissociation enthalpies in kcal/mol, ±0.5 kcal/mol)**

NC(=O)CCN=O + [H][H] → CC(N)=O + CN=O
Broken: C-C in NC(=O)CCN=O 58.1, H-H in [H][H] 104.1
Formed: C-H in CC(N)=O 98.5, C-H in CN=O 71.5
ΔH = 162.2 - 170.0 = -7.8 kcal/mol

NCC(CC(F)F)N=O + O → OCC(F)F + NCCN=O
Broken: C-C in NCC(CC(F)F)N=O 60.8, O-H in O 118.6
Formed: C-O in OCC(F)F 95.8, C-H in NCCN=O 68.8
ΔH = 179.4 - 164.6 = 14.8 kcal/mol

O=CCC(CCO)N=O + O → O=NC(CCO)CC(=O)O + [H][H]
Broken: C-H in O=CCC(CCO)N=O 91.0, O-H in O 118.6
Formed: C-O in O=NC(CCO)CC(=O)O 110.1, H-H in [H][H] 104.1
ΔH = 209.6 - 214.2 = -4.6 kcal/mol

O=CCCN=O + F → O=CCF + CN=O
Broken: C-C in O=CCCN=O 53.9, F-H in F 136.3
Formed: C-F in O=CCF 102.3, C-H in CN=O 71.5
ΔH = 190.2 - 173.8 = 16.4 kcal/mol

O=NC(CBr)c1ccc(Cl)cc1 + ClCl → Cl + O=NC(CBr)c1ccc(Cl)cc1Cl
Broken: H-C in O=NC(CBr)c1ccc(Cl)cc1 113.4, Cl-Cl in ClCl 57.8
Formed: H-Cl in Cl 103.0, C-Cl in O=NC(CBr)c1ccc(Cl)cc1Cl 95.9
ΔH = 171.2 - 198.9 = -27.7 kcal/mol